Isomers, calculated (isolated molecules, 298.15 K):

C5H7F3O2 (±0.8 kJ/mol)

isomer: relative enthalpy (kJ/mol)
CO/C=C/COC(F)(F)F: 0.0
CO/C=C\COC(F)(F)F: 8.2

C7H12OS2 (±0.8 kJ/mol)

C1CO[C@H]2SCSC[C@H]2C1: 5.8
C1CO[C@H]2SCSC[C@@H]2C1: 0.0

C6H9N3OSi (±2 kJ/mol)

O=C(N[SiH3])Nc1ccncc1: 0.0
CC(=O)Nc1ccnc([SiH3])n1: 83.2

C11H12O3 (±3 kJ/mol)

O=C(O)[C@H](Cc1ccccc1)[C@@H]1CO1: 119.7
CC(=O)[C@H](Cc1ccccc1)C(=O)O: 0.0
Cc1ccc(C[C@H](C=O)C(=O)O)cc1: 26.4
O=C(O)[C@H](C[C@H]1CO1)c1ccccc1: 118.8
CC(=O)CC(=O)OCc1ccccc1: 40.8
C=CC[C@H](Oc1ccccc1)C(=O)O: 108.8

C12H11ClO (±1 kJ/mol)

C=C(/C=C/[C@H]1CO1)c1ccc(Cl)cc1: 0.0
C=C(/C=C\[C@H]1CO1)c1ccc(Cl)cc1: 9.8

C15H30N4OS2 (±1.3 kJ/mol)

N[C@H](NCO)[C@]1(CS[C@@H]2CC[C@@H]3NCCC[C@H]3C2)NCCS1: 16.3
N[C@H](NCO)[C@@]1(CS[C@H]2CC[C@H]3NCCC[C@@H]3C2)NCCS1: 21.5
N[C@H](NCO)[C@]1(CS[C@H]2CC[C@H]3NCCC[C@@H]3C2)NCCS1: 13.7
N[C@H](NCO)[C@]1(CS[C@H]2CC[C@H]3NCCC[C@H]3C2)NCCS1: 0.0

C9H14O2 (±0.9 kJ/mol)

C=C[C@H](OC/C=C\O)C(=C)C: 0.0
C=C[C@H](OC/C=C/O)C(=C)C: 10.4

C13H15N3O7S (±1.4 kJ/mol)

Cc1ccc(CO[C@H](OC(=O)[C@H](O)c2ncon2)S(N)(=O)=O)cc1: 0.0
Cc1ccc(CO[C@H](OC(=O)[C@@H](O)c2ncon2)S(N)(=O)=O)cc1: 6.1